**Calculated isomers (isolated molecules, 298.15 K)**

C7H11NO4S (±0.01 eV)

isomer: enthalpy above the lowest of these (eV)
C=CCCC(=O)O/N=C/S(C)(=O)=O: 0.000
C=CCCC(=O)O/N=C\S(C)(=O)=O: 0.107

C6H11NO2 (±0.018 eV)

CO[C@@H](CO)CCC#N: 0.000
CC[C@@H](CC(C)=O)N=O: 1.300
O=N[C@@H](CO)CC1CC1: 2.416

C10H8N2O (±0.02 eV)

O=Cc1nc(-c2ccccc2)c[nH]1: 0.000
N#Cc1ccc([C@@H]2CN2C=O)cc1: 1.393
O/N=C/c1ccc2ncccc2c1: 1.401

C8H9FN2O4 (±0.011 eV)

N#C[C@@]1(F)C[C@@H]([N+](=O)[O-])CC[C@H]1C(=O)O: 0.000
N#C[C@@]1(F)C[C@H]([N+](=O)[O-])CC[C@H]1C(=O)O: 0.006
N#C[C@@]1(F)C[C@@H]([N+](=O)[O-])CC[C@@H]1C(=O)O: 0.041
N#C[C@@]1(F)C[C@H]([N+](=O)[O-])CC[C@@H]1C(=O)O: 0.102